## Calculated bond dissociation enthalpies of CC(=O)NC1CC(c2ccccc2)CO1 (isolated molecules, 298.15 K, from a machine-learned potential, ±3 kJ/mol)

bond: radicals formed | bond dissociation enthalpy (kJ/mol)
- C-H: CC(=O)NC1C[C](c2ccccc2)CO1 + [H] | 359.3
- C-C: [CH3] + O=[C]NC1CC(c2ccccc2)CO1 | 369.0
- C-H: CC(=O)N[C]1CC(c2ccccc2)CO1 + [H] | 390.6
- C-H: CC(=O)NC1CC(c2ccccc2)[CH]O1 + [H] | 397.1
- C-N: CC([NH])=O + [CH]1CC(c2ccccc2)CO1 | 397.4
- C-N: C[C]=O + [NH]C1CC(c2ccccc2)CO1 | 402.0
- C-H: [CH2]C(=O)NC1CC(c2ccccc2)CO1 + [H] | 411.5
- C-H: CC(=O)NC1[CH]C(c2ccccc2)CO1 + [H] | 413.9
- C-C: CC(=O)NC1C[CH]CO1 + [c]1ccccc1 | 424.9
- N-H: CC(=O)[N]C1CC(c2ccccc2)CO1 + [H] | 446.0
- C-H: CC(=O)NC1CC(c2c[c]ccc2)CO1 + [H] | 470.5
- C-H: CC(=O)NC1CC(c2[c]cccc2)CO1 + [H] | 470.6
- C-H: CC(=O)NC1CC(c2cc[c]cc2)CO1 + [H] | 472.0